Interaction energies (calculated, gas phase, molecules kept rigid in the shapes that they have in contact, zero with the same shapes far apart, ±0.1 kcal/mol)

C[C@@H](Br)C(F)F and CO, Br···O

distance (Å)  interaction energy (kcal/mol)
3.39          -3.2
3.59          -4.6
3.79          -4.9
3.99          -4.7
4.19          -4.2
4.49          -3.4
4.79          -2.6
5.29          -1.6
5.79          -1.0
6.79          -0.4
7.79          -0.2
9.79          -0.1

O=C(CO)NO and ClC(Cl)Cl, C···Cl

distance (Å)  interaction energy (kcal/mol)
3.32          -3.2
3.52          -6.0
3.72          -6.7
3.92          -6.3
4.12          -5.5
4.42          -4.3
4.72          -3.2
5.22          -2.0
5.72          -1.3
6.72          -0.6
7.72          -0.3
9.72          -0.1

N#C/C=C/F and COC, C···O

distance (Å)  interaction energy (kcal/mol)
2.74          -3.0
2.94          -5.7
3.14          -6.3
3.34          -5.9
3.54          -5.2
3.84          -4.1
4.14          -3.1
4.64          -1.9
5.14          -1.2
6.14          -0.5
7.14          -0.2
9.14          -0.1

N/N=C/Cl and CN(C)C, H···N

distance (Å)  interaction energy (kcal/mol)
1.70          -3.4
1.90          -6.6
2.10          -7.3
2.30          -6.9
2.50          -6.1
2.80          -4.7
3.10          -3.6
3.60          -2.3
4.10          -1.5
5.10          -0.7
6.10          -0.3
8.10          -0.1